Bond lengths and angles, calculated (isolated molecules, atoms numbered as in the SMILES, hydrogens last)

**Cc1ccc2c([Si](C)(C)C)ccc(F)c2c1**

| bond | length (Å) |
| --- | --- |
| C1-C2 | 1.501 |
| C2:C3 | 1.416 |
| C3:C4 | 1.370 |
| C4:C5 | 1.420 |
| C5:C6 | 1.433 |
| C6-Si7 | 1.881 |
| Si7-C8 | 1.871 |
| Si7-C9 | 1.871 |
| Si7-C10 | 1.869 |
| C6:C11 | 1.382 |
| C11:C12 | 1.412 |
| C12:C13 | 1.361 |
| C13-F14 | 1.344 |
| C13:C15 | 1.411 |
| C15:C16 | 1.416 |
| C16:C2 | 1.372 |
| C15:C5 | 1.420 |
| C1-H17 | 1.088 |
| C1-H18 | 1.090 |
| C1-H19 | 1.090 |
| C3-H20 | 1.083 |
| C4-H21 | 1.080 |
| C8-H22 | 1.092 |
| C8-H23 | 1.089 |
| C8-H24 | 1.091 |
| C9-H25 | 1.091 |
| C9-H26 | 1.090 |
| C9-H27 | 1.092 |
| C10-H28 | 1.091 |
| C10-H29 | 1.091 |
| C10-H30 | 1.092 |
| C11-H31 | 1.082 |
| C12-H32 | 1.080 |
| C16-H33 | 1.081 |

| angle | value (degrees) |
| --- | --- |
| C1-C2-C3 | 119.8 |
| C1-C2-C16 | 121.8 |
| C3-C2-C16 | 118.4 |
| C2-C3-C4 | 121.5 |
| C3-C4-C5 | 121.6 |
| C4-C5-C6 | 122.6 |
| C4-C5-C15 | 116.6 |
| C6-C5-C15 | 120.7 |
| C5-C6-Si7 | 123.7 |
| C5-C6-C11 | 117.7 |
| Si7-C6-C11 | 118.6 |
| C6-Si7-C8 | 110.9 |
| C6-Si7-C9 | 110.8 |
| C6-Si7-C10 | 108.7 |

**Cc1ccc2c([Si](C)(C)C)cccc2c1**

| bond | length (Å) |
| --- | --- |
| C1-C2 | 1.501 |
| C2:C3 | 1.416 |
| C3:C4 | 1.370 |
| C4:C5 | 1.420 |
| C5:C6 | 1.433 |
| C6-Si7 | 1.882 |
| Si7-C8 | 1.871 |
| Si7-C9 | 1.869 |
| Si7-C10 | 1.871 |
| C6:C11 | 1.382 |
| C11:C12 | 1.412 |
| C12:C13 | 1.368 |
| C13:C14 | 1.416 |
| C14:C15 | 1.418 |
| C15:C2 | 1.371 |
| C14:C5 | 1.420 |
| C1-H16 | 1.090 |
| C1-H17 | 1.090 |
| C1-H18 | 1.088 |
| C3-H19 | 1.083 |
| C4-H20 | 1.080 |
| C8-H21 | 1.089 |
| C8-H22 | 1.091 |
| C8-H23 | 1.092 |
| C9-H24 | 1.091 |
| C9-H25 | 1.092 |
| C9-H26 | 1.091 |
| C10-H27 | 1.092 |
| C10-H28 | 1.091 |
| C10-H29 | 1.089 |
| C11-H30 | 1.082 |
| C12-H31 | 1.081 |
| C13-H32 | 1.082 |
| C15-H33 | 1.084 |

| angle | value (degrees) |
| --- | --- |
| C1-C2-C3 | 119.8 |
| C1-C2-C15 | 122.0 |
| C3-C2-C15 | 118.2 |
| C2-C3-C4 | 121.3 |
| C3-C4-C5 | 121.5 |
| C4-C5-C6 | 122.6 |
| C4-C5-C14 | 117.2 |
| C6-C5-C14 | 120.2 |
| C5-C6-Si7 | 123.6 |
| C5-C6-C11 | 117.8 |
| Si7-C6-C11 | 118.6 |
| C6-Si7-C8 | 110.8 |
| C6-Si7-C9 | 108.7 |
| C6-Si7-C10 | 110.8 |